Electron affinities of radicals, calculated (isolated molecules, 298.15 K, from a machine-learned potential, ±0.5 kcal/mol)

radical: anion, electron affinity (kcal/mol)
- COC(=O)C1=C[N]C(N)=N1: COC(=O)c1c[n-]c(N)n1, 57.8
- COC(=O)c1c[nH]c([NH])n1: COC(=O)c1c[nH]c([NH-])n1, 44.4
- COC(=O)C1=C[N]C(OC(C)=O)=N1: COC(=O)c1c[n-]c(OC(C)=O)n1, 82.5
- [CH2]C(=O)Oc1nc(C(=O)OC)c[nH]1: [CH2-]C(=O)Oc1nc(C(=O)OC)c[nH]1, 64.4
- COC(=O)C1=C[N]C(S(C)(=O)=O)=N1: COC(=O)c1c[n-]c(S(C)(=O)=O)n1, 93.1
- [CH2]S(=O)(=O)c1nc(C(=O)OC)c[nH]1: [CH2-]S(=O)(=O)c1nc(C(=O)OC)c[nH]1, 64.5
- COC(=O)C1=C[N]C(S)=N1: COC(=O)c1c[n-]c(S)n1, 71.4
- COC(=O)c1c[nH]c([S])n1: COC(=O)c1c[nH]c([S-])n1, 62.9
- COC(=O)C1=C[N]C(SC)=N1: COC(=O)c1c[n-]c(SC)n1, 68.2
- COC(=O)C1=C[N]C([N+](=O)[O-])=N1: COC(=O)c1c[n-]c([N+](=O)[O-])n1, 97.2